Relaxed molecules, computed positions (pm). Atoms in the order of the SMILES, hydrogens last

CC(=O)N/C(O)=C/C(=O)Cc1cccs1

| atom | x (pm) | y (pm) | z (pm) |
| --- | --- | --- | --- |
| C1 | 47.6 | 178.2 | 410.6 |
| C2 | 47.2 | 104.8 | 278.9 |
| O3 | 131.3 | 120.6 | 193.5 |
| N4 | -57.8 | 15.5 | 266.5 |
| C5 | -84.5 | -70.6 | 162.2 |
| O6 | -191.6 | -143.4 | 188.2 |
| C7 | -12.9 | -82.6 | 46.4 |
| C8 | -55.9 | -179.8 | -49.7 |
| O9 | -155.4 | -252.7 | -33.2 |
| C10 | 24.8 | -192.9 | -177.5 |
| C11 | 20.7 | -67.5 | -259.2 |
| C12 | 119.2 | 25.8 | -275.7 |
| C13 | 79.0 | 135.5 | -356.8 |
| C14 | -49.8 | 123.4 | -400.0 |
| S15 | -122.4 | -20.7 | -342.6 |
| H16 | 116.4 | 261.7 | 403.5 |
| H17 | 81.4 | 110.9 | 489.3 |
| H18 | -51.8 | 214.1 | 436.7 |
| H19 | -123.4 | 8.5 | 342.5 |
| H20 | -202.5 | -202.6 | 107.4 |
| H21 | 72.6 | -20.1 | 28.7 |
| H22 | -14.6 | -278.2 | -232.4 |
| H23 | 128.7 | -213.3 | -151.2 |
| H24 | 217.1 | 16.0 | -231.0 |
| H25 | 142.6 | 218.8 | -382.1 |
| H26 | -105.6 | 190.6 | -463.0 |

Cc1ccc(CC(=O)[C@H](O)[S@](C)=O)cc1

| atom | x (pm) | y (pm) | z (pm) |
| --- | --- | --- | --- |
| C1 | -27.5 | -314.6 | 340.5 |
| C2 | -46.6 | -228.6 | 218.8 |
| C3 | 43.2 | -234.5 | 112.4 |
| C4 | 27.9 | -153.1 | 0.6 |
| C5 | -78.8 | -63.9 | -7.2 |
| C6 | -95.5 | 27.1 | -126.7 |
| C7 | -52.5 | 167.4 | -94.8 |
| O8 | -125.6 | 264.2 | -104.3 |
| C9 | 90.6 | 191.9 | -51.0 |
| O10 | 108.4 | 322.9 | -9.3 |
| S11 | 210.3 | 161.3 | -190.6 |
| C12 | 129.8 | 265.3 | -313.0 |
| O13 | 194.6 | 20.7 | -235.9 |
| C14 | -169.3 | -57.8 | 98.6 |
| C15 | -153.4 | -139.2 | 210.0 |
| H16 | 39.8 | -266.6 | 411.7 |
| H17 | -122.2 | -332.5 | 391.2 |
| H18 | 15.9 | -410.9 | 314.0 |
| H19 | 126.2 | -303.8 | 116.6 |
| H20 | 99.0 | -157.8 | -80.8 |
| H21 | -31.8 | -8.6 | -208.0 |
| H22 | -199.0 | 31.3 | -159.8 |
| H23 | 121.5 | 120.0 | 25.0 |
| H24 | 24.9 | 367.3 | -30.6 |
| H25 | 117.4 | 365.3 | -272.0 |
| H26 | 34.2 | 221.8 | -341.4 |
| H27 | 196.4 | 268.1 | -398.8 |
| H28 | -253.0 | 10.7 | 93.6 |
| H29 | -224.8 | -133.6 | 291.1 |

CC(C)/C=C/C=C/CC#N

| atom | x (pm) | y (pm) | z (pm) |
| --- | --- | --- | --- |
| C1 | -135.7 | 43.8 | 290.5 |
| C2 | -173.0 | 24.9 | 143.6 |
| C3 | -286.5 | -76.5 | 130.2 |
| C4 | -53.7 | -19.1 | 64.6 |
| C5 | 0.3 | 49.0 | -37.1 |
| C6 | 116.3 | 3.0 | -111.4 |
| C7 | 170.5 | 70.7 | -213.2 |
| C8 | 290.2 | 27.0 | -292.8 |
| C9 | 345.5 | -100.9 | -248.4 |
| N10 | 387.6 | -202.1 | -211.6 |
| H11 | -56.4 | 117.6 | 301.9 |
| H12 | -222.0 | 76.7 | 348.4 |
| H13 | -100.5 | -50.3 | 333.2 |
| H14 | -206.8 | 120.7 | 103.4 |
| H15 | -255.3 | -173.7 | 168.8 |
| H16 | -373.9 | -44.4 | 186.8 |
| H17 | -315.6 | -89.5 | 26.1 |
| H18 | -9.1 | -114.0 | 93.8 |
| H19 | -43.4 | 143.8 | -67.1 |
| H20 | 159.9 | -91.7 | -81.1 |
| H21 | 127.3 | 165.3 | -243.9 |
| H22 | 369.4 | 101.9 | -286.8 |
| H23 | 264.5 | 17.7 | -398.5 |

NC(=O)C[C@H](O)[C@H](O)C1CCC1

| atom | x (pm) | y (pm) | z (pm) |
| --- | --- | --- | --- |
| N1 | 260.0 | 16.6 | 297.2 |
| C2 | 223.1 | -71.4 | 201.2 |
| O3 | 248.5 | -190.6 | 210.8 |
| C4 | 150.3 | -11.8 | 82.7 |
| C5 | 62.7 | -114.0 | 11.3 |
| O6 | 139.9 | -223.4 | -34.9 |
| C7 | -4.0 | -57.0 | -113.3 |
| O8 | 94.4 | -21.2 | -208.8 |
| C9 | -90.2 | 63.6 | -87.4 |
| C10 | -188.5 | 108.7 | -197.6 |
| C11 | -290.0 | 142.7 | -86.2 |
| C12 | -211.4 | 48.2 | 7.3 |
| H13 | 243.8 | 114.8 | 287.0 |
| H14 | 316.4 | -16.6 | 373.3 |
| H15 | 90.0 | 72.8 | 116.1 |
| H16 | 224.7 | 26.3 | 12.4 |
| H17 | -15.2 | -149.0 | 80.0 |
| H18 | 191.8 | -253.0 | 41.3 |
| H19 | -67.2 | -137.2 | -153.7 |
| H20 | 153.0 | -97.3 | -215.8 |
| H21 | -27.9 | 148.0 | -57.3 |
| H22 | -221.6 | 22.7 | -256.1 |
| H23 | -156.8 | 187.7 | -265.0 |
| H24 | -280.3 | 246.4 | -54.4 |
| H25 | -395.0 | 120.8 | -104.1 |
| H26 | -250.9 | -53.4 | 2.3 |
| H27 | -199.5 | 76.5 | 111.8 |